## Calculated isomers (isolated molecules, 298.15 K, ±0.012 eV)

### C19H23N3O

isomer	relative enthalpy (eV)
C#C[C@H](Oc1cccnc1N)[C@H]1CC[C@H]2C[C@@H](C)CN(C#C)[C@@H]21	0.000
C#C[C@H](Oc1cccnc1N)[C@H]1CC[C@H]2C[C@H](C)CN(C#C)[C@@H]21	0.028
C#C[C@H](Oc1cccnc1N)[C@H]1CC[C@@H]2C[C@H](C)CN(C#C)[C@@H]21	0.031
C#C[C@H](Oc1cccnc1N)[C@H]1CC[C@H]2C[C@@H](C)CN(C#C)[C@H]21	0.043

### C13H17BrN4O3

isomer	relative enthalpy (eV)
CO[C@H]1C[C@](C=O)(NN)C[C@@H](C#Cc2cnc(O)[nH]2)[C@@H]1Br	0.000
CO[C@H]1C[C@@](C=O)(NN)C[C@H](C#Cc2cnc(O)[nH]2)[C@@H]1Br	0.010
CO[C@H]1C[C@](C=O)(NN)C[C@H](C#Cc2cnc(O)[nH]2)[C@@H]1Br	0.023
CO[C@H]1C[C@@](C=O)(NN)C[C@H](C#Cc2cnc(O)[nH]2)[C@H]1Br	0.043

### C7H12FO2P

isomer	relative enthalpy (eV)
CP(C)[C@H](O)/C=C/C(=O)CF	0.000
CP(C)[C@H](O)/C=C\C(=O)CF	0.043

### C9H12O4

isomer	relative enthalpy (eV)
C=CC[C@H]1COC(=O)[C@@H]1OC(C)=O	0.000
C=CC[C@H]1COC(=O)[C@H]1OC(C)=O	0.019